Conformers, calculated (isolated molecules, atoms numbered as in the SMILES, hydrogens last, machine-learned potential, ±0.4 kJ/mol)

N#C[C@@]1(OC(=O)c2cnccn2)CCN[C@@H](F)O1

conformer,shape,energy above the lowest (kJ/mol)
1,C2-C3-O4-C5 -55°; C3-O4-C5-O6 3°; O4-C5-C7-C8 177°; C2 on C3 axial; O4 on C3 equatorial; F17 on C16 axial,0.00
2,C2-C3-O4-C5 -56°; C3-O4-C5-O6 3°; O4-C5-C7-C8 179°; C2 on C3 axial; O4 on C3 equatorial; F17 on C16 axial,4.67
3,C2-C3-O4-C5 60°; C3-O4-C5-O6 2°; O4-C5-C7-C8 6°; C2 on C3 axial; O4 on C3 equatorial; F17 on C16 axial,6.25
4,C2-C3-O4-C5 -178°; C3-O4-C5-O6 -4°; O4-C5-C7-C8 -173°; C2 on C3 axial; O4 on C3 equatorial; F17 on C16 axial,8.40

N#C[C@@]1(OC(=O)c2cnccn2)CCN[C@H](F)O1

conformer,shape,energy above the lowest (kJ/mol)
1,C2-C3-O4-C5 58°; C3-O4-C5-O6 0°; O4-C5-C7-C8 177°; C2 on C3 axial; O4 on C3 equatorial; F17 on C16 equatorial,0.00
2,C2-C3-O4-C5 -54°; C3-O4-C5-O6 4°; O4-C5-C7-C8 1°; C2 on C3 axial; O4 on C3 equatorial; F17 on C16 equatorial,3.38
3,C2-C3-O4-C5 -54°; C3-O4-C5-O6 4°; O4-C5-C7-C8 177°; C2 on C3 axial; O4 on C3 equatorial; F17 on C16 equatorial,3.51
4,C2-C3-O4-C5 56°; C3-O4-C5-O6 0°; O4-C5-C7-C8 175°,3.65
5,C2-C3-O4-C5 58°; C3-O4-C5-O6 0°; O4-C5-C7-C8 -179°; C2 on C3 axial; O4 on C3 equatorial; F17 on C16 equatorial,6.87

C[Si](C)(C)c1cc(F)c(C(F)F)cc1/C=C(\c1ncns1)C(F)F

conformer,shape,energy above the lowest (kJ/mol)
1,C1-Si2-C5-C6 130°; C7-C9-C10-F11 156°; C13-C14-C15-C16 86°; C15-C16-C17-N18 -179°; C15-C16-C22-F23 17°,0.00
2,C1-Si2-C5-C6 11°; C7-C9-C10-F11 150°; C13-C14-C15-C16 86°; C15-C16-C17-N18 170°; C15-C16-C22-F23 -13°,1.28
3,C1-Si2-C5-C6 -122°; C7-C9-C10-F11 143°; C13-C14-C15-C16 -57°; C15-C16-C17-N18 -37°; C15-C16-C22-F23 120°,13.58
4,C1-Si2-C5-C6 116°; C7-C9-C10-F11 97°; C13-C14-C15-C16 49°; C15-C16-C17-N18 -98°; C15-C16-C22-F23 -114°,17.50

CC[C@@H](C(=O)O)C(=O)NCC(N)=O

conformer,shape,energy above the lowest (kJ/mol)
1,C1-C2-C3-C4 -65°; C2-C3-C4-O5 99°; C3-C4-O6-H20 177°; C2-C3-C7-O8 68°; C3-C7-N9-C10 -180°; hydrogen bond N9-H···O5 1.92 Å; hydrogen bond N12-H···O8 2.00 Å,0.00
2,C1-C2-C3-C4 180°; C2-C3-C4-O5 74°; C3-C4-O6-H20 177°; C2-C3-C7-O8 98°; C3-C7-N9-C10 -179°; hydrogen bond N9-H···O5 2.04 Å; hydrogen bond N12-H···O8 2.02 Å,2.44
3,C1-C2-C3-C4 178°; C2-C3-C4-O5 74°; C3-C4-O6-H20 177°; C2-C3-C7-O8 97°; C3-C7-N9-C10 176°; hydrogen bond N9-H···O5 2.02 Å; hydrogen bond N12-H···O8 2.01 Å,3.03
4,C1-C2-C3-C4 -65°; C2-C3-C4-O5 -72°; C3-C4-O6-H20 4°; C2-C3-C7-O8 -97°; C3-C7-N9-C10 -177°; hydrogen bond O6-H···O8 1.70 Å; hydrogen bond N12-H···O8 2.12 Å,8.05

CC#CC/N=C/CF

conformer,shape,energy above the lowest (kJ/mol)
1,C3-C4-N5-C6 -115°; N5-C6-C7-F8 139°,0.00
2,C3-C4-N5-C6 116°; N5-C6-C7-F8 -2°,9.29
3,C3-C4-N5-C6 117°; N5-C6-C7-F8 -2°,9.32
4,C3-C4-N5-C6 -179°; N5-C6-C7-F8 0°,18.57

CC#CC/N=C\CF

conformer,shape,energy above the lowest (kJ/mol)
1,C3-C4-N5-C6 -62°; N5-C6-C7-F8 -160°,0.00
2,C3-C4-N5-C6 -61°; N5-C6-C7-F8 -158°,0.07
3,C3-C4-N5-C6 144°; N5-C6-C7-F8 55°,10.96